Isomers, calculated (isolated molecules, 298.15 K):

**C8H11ClOS (±0.5 kcal/mol)**

isomer	relative enthalpy (kcal/mol)
CSCC[C@H](Cl)c1ccco1	0.9
C=C[C@H](CCl)S/C=C/C(C)=O	13.1
COC[C@H](Cl)Cc1cccs1	0.0

**C13H12O (±0.6 kcal/mol)**

isomer	relative enthalpy (kcal/mol)
Oc1ccccc1Cc1ccccc1	0.0
OCc1ccccc1-c1ccccc1	5.5
c1coc(-c2ccc(C3CC3)cc2)c1	33.8
Cc1ccc(Oc2ccccc2)cc1	9.5
COc1ccccc1-c1ccccc1	11.9

**C9H13FO (±0.2 kcal/mol)**

isomer	relative enthalpy (kcal/mol)
C=CO[C@H](/C=C/C1CC1)CF	0.6
C=CO[C@H](/C=C\C1CC1)CF	0.0

**C7H13NO2 (±0.2 kcal/mol)**

isomer	relative enthalpy (kcal/mol)
C=C[C@H](CN)O/C=C/OC	0.3
C=C[C@H](CN)O/C=C\OC	0.0

**C11H10OS (±0.2 kcal/mol)**

isomer	relative enthalpy (kcal/mol)
C#C[C@H](/C=C/c1cccs1)OC=C	0.0
C#C[C@H](/C=C\c1cccs1)OC=C	1.6

**C13H12F3NO (±0.3 kcal/mol)**

isomer	relative enthalpy (kcal/mol)
CC(=O)C/C=C\C=N\c1ccc(C(F)(F)F)cc1	1.6
CC(=O)C/C=C/C=N\c1ccc(C(F)(F)F)cc1	2.3
CC(=O)C/C=C\C=N/c1ccc(C(F)(F)F)cc1	4.5
CC(=O)C/C=C/C=N/c1ccc(C(F)(F)F)cc1	0.0

**C10H15F2NO4S2 (±0.3 kcal/mol)**

isomer	relative enthalpy (kcal/mol)
CC(C)N[C@]1(C(F)F)C[C@@H](C(=O)O)S[C@@]1(S)C(=O)O	0.0
CC(C)N[C@]1(C(F)F)C[C@H](C(=O)O)S[C@@]1(S)C(=O)O	2.1
CC(C)N[C@]1(C(F)F)C[C@@H](C(=O)O)S[C@]1(S)C(=O)O	3.4
CC(C)N[C@]1(C(F)F)C[C@H](C(=O)O)S[C@]1(S)C(=O)O	0.6

**C10H14O2 (±0.5 kcal/mol)**

isomer	relative enthalpy (kcal/mol)
C=CC/C=C/CO[C@H](C=C)C=O	62.7
C#CCC(=O)CC(=O)C(C)(C)C	38.7
COCCc1cccc(CO)c1	15.3
CO[C@](C)(O)c1ccc(C)cc1	0.0
CC#C[C@@H]1CC[C@H](C(=O)O)CC1	13.9
C#CC/C=C\O[C@H](C=C)COC	91.5